Calculated geometry and vibrations (gas phase, Å, at the energy minimum):

CS(=O)(=O)[C@H]1CCC[C@@H](OC[C@H]2CC[C@@H](Cc3nnno3)C2)CC1, C16H27N3O4S:

Frequencies (harmonic, cm-1): 3, 15, 16, 27, 39, 44, 64, 65, 82, 100, 135, 158, 172, 192, 195, 216, 230, 263, 280, 290, 308, 317, 336, 343, 355, 377, 408, 417, 430, 435, 485, 498, 514, 542, 593, 633, 671, 681, 684, 707, 725, 769, 783, 793, 825, 840, 856, 867, 886, 888, 897, 910, 940, 941, 969, 971, 976, 980, 984, 993, 1026, 1031, 1044, 1058, 1063, 1070, 1079, 1084, 1092, 1125, 1144, 1150, 1156, 1159, 1166, 1176, 1204, 1209, 1230, 1235, 1243, 1257, 1264, 1278, 1292, 1293, 1303, 1309, 1325, 1337, 1344, 1352, 1352, 1356, 1363, 1370, 1378, 1384, 1387, 1389, 1395, 1398, 1407, 1408, 1414, 1438, 1441, 1462, 1466, 1479, 1481, 1491, 1493, 1494, 1499, 1500, 1512, 1515, 1522, 1593, 2964, 2972, 3015, 3017, 3021, 3029, 3031, 3036, 3040, 3042, 3051, 3056, 3058, 3058, 3063, 3069, 3080, 3083, 3085, 3097, 3105, 3105, 3110, 3115, 3119, 3166, 3180
Zero-point energy: 273.6 kcal/mol
Entropy at 298.15 K (vibrations below 60 cm^-1 counted as 60): 684.3 J/(mol K)
Rotational constants (GHz): 0.814, 0.056, 0.055

51
CS(=O)(=O)[C@H]1CCC[C@@H](OC[C@H]2CC[C@@H](Cc3nnno3)C2)CC1
C -2.647 2.486 -2.125
C -1.678 3.457 -1.446
H 0.501 -1.892 -0.838
C 0.279 1.824 -1.896
C 2.013 -1.197 1.376
H -1.102 -1.683 -0.109
H -3.684 0.649 -1.716
C 0.518 -3.034 1.703
H -2.570 1.123 -0.446
C 4.505 -3.541 3.164
C -2.699 1.075 -1.528
H 2.840 -1.432 3.381
O 5.029 -2.904 4.203
H -1.429 4.252 -2.153
N 4.591 -4.832 3.270
H 3.662 -3.455 1.258
H -5.209 5.087 -2.946
H 0.144 2.134 -2.936
H -3.798 4.568 -3.905
N 5.495 -3.953 5.050
H 1.857 -4.053 3.115
C -0.066 -1.327 -0.084
H -1.918 -0.882 -1.941
O 0.002 0.055 -0.368
H -2.186 3.925 -0.600
C 3.878 -2.762 2.070
C 2.593 -2.057 2.523
S -4.316 3.138 -2.099
C -4.190 4.709 -2.902
O -5.129 2.297 -2.932
H 0.314 3.625 -0.721
H -0.476 -3.405 1.948
N 5.225 -5.027 4.479
H -0.566 2.309 0.008
H 2.499 -1.463 0.432
C -0.385 2.816 -0.939
H -1.710 0.250 -3.250
H 0.949 -2.706 3.784
C 1.474 -3.057 2.894
H 2.172 -0.132 1.527
O -4.700 3.367 -0.734
H 0.911 -3.649 0.888
H 0.423 -0.261 -2.348
H 1.353 1.813 -1.707
C 0.530 -1.566 1.281
H -3.566 5.375 -2.315
H 4.597 -2.025 1.708
C -1.657 0.154 -2.161
H -2.425 2.401 -3.192
H -0.037 -0.984 2.013
C -0.213 0.390 -1.734

CN(c1nnc(F)s1)[C@H](CCn1nccn1)/N=C/C1CCCC1, C14H20FN7S:

Frequencies (harmonic, cm-1): 19, 22, 25, 27, 36, 53, 65, 87, 93, 105, 116, 130, 152, 172, 190, 208, 249, 277, 315, 332, 373, 377, 392, 398, 406, 446, 492, 541, 560, 586, 610, 621, 634, 673, 692, 704, 722, 748, 757, 782, 802, 806, 832, 843, 858, 892, 899, 906, 919, 944, 978, 989, 994, 1006, 1033, 1038, 1058, 1074, 1091, 1101, 1106, 1120, 1122, 1132, 1147, 1178, 1188, 1192, 1220, 1231, 1250, 1257, 1279, 1280, 1288, 1296, 1308, 1310, 1317, 1341, 1347, 1351, 1367, 1392, 1392, 1402, 1413, 1426, 1432, 1457, 1458, 1482, 1489, 1494, 1495, 1495, 1496, 1510, 1518, 1527, 1542, 1604, 1710, 3021, 3029, 3035, 3043, 3051, 3056, 3060, 3066, 3069, 3094, 3094, 3100, 3107, 3112, 3114, 3126, 3151, 3153, 3272, 3288
Zero-point energy: 219.7 kcal/mol
Entropy at 298.15 K (vibrations below 60 cm^-1 counted as 60): 655.2 J/(mol K)
Rotational constants (GHz): 0.351, 0.134, 0.109

43
CN(c1nnc(F)s1)[C@H](CCn1nccn1)/N=C/C1CCCC1
H -1.270 -1.612 3.411
N 3.751 -1.193 -2.997
F -2.915 4.913 0.053
C 4.828 -1.964 -3.169
H -2.235 0.868 3.394
C 0.790 0.270 0.065
H -2.871 1.031 1.079
H 6.601 -2.279 -1.824
H 2.328 -1.168 0.296
H 1.467 -1.320 -1.221
H -3.133 -0.913 -0.159
H 1.214 0.935 0.823
H 2.550 0.853 -1.989
S -1.778 2.998 -1.375
H 0.054 0.301 2.458
N 3.961 -0.628 -1.820
H -1.838 -2.555 0.932
H -0.537 1.303 -2.894
C -3.429 0.282 1.642
H 4.952 -2.550 -4.061
C 5.652 -1.829 -2.051
C -0.574 2.160 -0.420
C -2.474 -1.996 1.614
N 5.076 -0.976 -1.200
N 0.190 1.149 -0.946
C -2.691 -0.018 2.951
C -0.306 0.526 -2.167
N -0.471 2.590 0.807
N -1.318 3.646 1.074
H -1.193 -0.085 -1.988
H -4.452 -1.484 0.847
H -4.425 0.684 1.816
C -0.522 -0.405 1.849
C -1.663 -1.087 2.537
H 0.472 -0.096 -2.598
C 1.887 -0.598 -0.522
C -3.450 -1.058 0.872
H -3.026 -2.709 2.227
H -3.372 -0.452 3.684
N -0.263 -0.568 0.615
C -2.025 3.943 0.055
H 3.492 0.859 -0.493
C 2.967 0.227 -1.204

O=C1C[C@H](S)C(=O)N1, C4H5NO2S:

Frequencies (harmonic, cm-1): 25, 133, 191, 265, 299, 395, 528, 549, 602, 636, 663, 692, 786, 871, 899, 935, 986, 1075, 1184, 1205, 1241, 1284, 1316, 1366, 1378, 1467, 1806, 1850, 2699, 3085, 3105, 3137, 3624
Zero-point energy: 57.6 kcal/mol
Entropy at 298.15 K (vibrations below 60 cm^-1 counted as 60): 362.3 J/(mol K)
Rotational constants (GHz): 2.821, 1.409, 1.025

13
O=C1C[C@H](S)C(=O)N1
C -0.633 -0.470 0.500
S -2.016 0.539 1.096
N 1.399 0.504 -0.133
C 0.780 0.229 -1.342
H -1.608 0.569 2.371
C -0.549 -0.433 -1.028
H -0.720 -1.480 0.892
O 1.239 0.475 -2.425
H 2.301 0.949 -0.075
C 0.680 0.131 0.984
H -0.561 -1.425 -1.474
H -1.345 0.149 -1.490
O 1.034 0.263 2.126

C[Si](C)(C)C[C@](N)(C#N)[C@H]1CO1, C8H16N2OSi:

Frequencies (harmonic, cm-1): 26, 81, 90, 115, 136, 148, 154, 166, 173, 181, 209, 212, 215, 253, 260, 309, 318, 371, 412, 482, 586, 619, 634, 666, 677, 682, 705, 712, 736, 785, 805, 852, 863, 873, 883, 886, 922, 975, 1046, 1091, 1103, 1133, 1174, 1176, 1252, 1254, 1290, 1294, 1301, 1303, 1349, 1429, 1455, 1457, 1458, 1461, 1471, 1472, 1477, 1532, 1653, 2275, 3016, 3027, 3029, 3031, 3067, 3106, 3110, 3111, 3113, 3116, 3122, 3123, 3143, 3214, 3492, 3585
Zero-point energy: 145.1 kcal/mol
Entropy at 298.15 K (vibrations below 60 cm^-1 counted as 60): 516.2 J/(mol K)
Rotational constants (GHz): 1.157, 0.578, 0.545

28
C[Si](C)(C)C[C@](N)(C#N)[C@H]1CO1
C -2.998 0.881 -0.125
H 2.460 -1.179 -2.526
C 2.014 0.218 -0.411
C -0.364 -0.029 -1.189
H -1.023 -0.703 -1.747
H -3.599 1.195 0.729
H -3.503 0.035 -0.593
C 2.546 -0.104 0.909
H -1.735 -1.890 1.167
N 1.547 -0.740 -2.531
H 2.900 0.701 1.540
H 2.229 -1.009 1.411
H -0.343 -1.238 2.015
H -0.283 0.879 -1.794
H -1.966 -0.717 2.467
H -1.108 2.280 2.029
C 1.034 -0.656 -1.166
H 1.983 1.254 -0.732
C 0.965 -1.997 -0.537
Si -1.268 0.429 0.411
H 0.933 -1.307 -3.101
C -1.328 -0.986 1.623
O 3.324 -0.319 -0.276
H -0.359 2.741 0.503
H 0.504 1.695 1.632
H -2.988 1.703 -0.843
N 0.901 -3.059 -0.080
C -0.476 1.921 1.214

C[Si](C)(C)C[C@](N)(C#N)[C@@H]1CO1, C8H16N2OSi:

Frequencies (harmonic, cm-1): 54, 73, 100, 118, 137, 154, 157, 167, 177, 188, 208, 213, 216, 252, 264, 295, 310, 348, 410, 479, 585, 616, 638, 656, 685, 686, 706, 717, 735, 784, 812, 850, 871, 877, 881, 887, 916, 985, 1045, 1074, 1113, 1132, 1172, 1176, 1247, 1264, 1289, 1291, 1293, 1299, 1338, 1430, 1456, 1457, 1462, 1464, 1471, 1474, 1483, 1532, 1656, 2277, 3012, 3025, 3027, 3030, 3063, 3103, 3108, 3109, 3111, 3118, 3128, 3130, 3145, 3218, 3496, 3587
Zero-point energy: 145.1 kcal/mol
Entropy at 298.15 K (vibrations below 60 cm^-1 counted as 60): 515.5 J/(mol K)
Rotational constants (GHz): 1.135, 0.609, 0.568

28
C[Si](C)(C)C[C@](N)(C#N)[C@@H]1CO1
H -2.535 1.952 -0.705
H -0.618 -1.959 -0.458
H -1.570 1.613 0.736
C 0.557 1.608 -1.749
C -2.023 1.165 -0.147
H -2.005 0.443 -3.355
H 0.948 -1.409 -1.013
C 1.738 0.772 2.521
H 1.336 1.138 -2.352
C -0.550 -0.892 1.970
H 0.100 2.391 -2.357
H 1.025 2.083 -0.888
C -1.543 -0.346 -2.761
O 1.023 1.387 1.439
C 1.572 0.094 1.238
C 0.599 -1.054 1.047
Si -0.737 0.367 -1.231
H 1.563 -2.332 2.333
H 2.688 1.234 2.755
H -2.773 0.447 0.188
H 1.116 0.487 3.361
H -2.321 -1.064 -2.500
N 1.350 -2.273 1.344
H 0.800 -3.087 1.101
H -0.815 -0.855 -3.395
H 2.412 0.047 0.553
C 0.089 -1.125 -0.396
N -1.427 -0.832 2.722

CS(=O)(=O)c1cncc(Cl)c1, C6H6ClNO2S:

Frequencies (harmonic, cm-1): 32, 103, 133, 191, 213, 248, 270, 310, 330, 404, 438, 464, 471, 539, 568, 662, 709, 773, 844, 919, 954, 976, 977, 984, 1038, 1117, 1135, 1182, 1212, 1244, 1327, 1354, 1387, 1443, 1456, 1460, 1462, 1602, 1614, 3060, 3166, 3177, 3193, 3200, 3214
Zero-point energy: 73.7 kcal/mol
Entropy at 298.15 K (vibrations below 60 cm^-1 counted as 60): 419.1 J/(mol K)
Rotational constants (GHz): 1.723, 0.503, 0.427

17
CS(=O)(=O)c1cncc(Cl)c1
C -0.023 2.514 -0.493
C -1.110 -2.427 0.554
O 2.175 1.203 -0.906
H -0.379 2.172 -1.461
H -0.834 2.589 0.226
Cl -0.488 -3.389 -1.889
C -0.404 -0.436 1.417
H 0.848 -0.830 -1.714
C 0.290 -1.034 -0.812
H 0.490 3.469 -0.590
O 1.548 1.787 1.437
C 0.288 -0.137 0.248
C -0.431 -2.203 -0.642
N -1.099 -1.565 1.569
H -0.380 0.247 2.254
S 1.186 1.380 0.114
H -1.676 -3.340 0.689